## Geometry, calculated (isolated molecules, Å, at the energy minimum)

13
C4H4N4O
H -0.660 2.706 -2.188
N 0.339 -2.053 1.345
H 0.496 1.593 0.371
C -0.827 -0.180 -1.467
C -0.170 -0.403 -0.172
O -0.448 2.017 -1.555
H 1.353 -1.444 3.014
N -0.212 -1.689 0.198
H -1.243 -1.069 -1.921
C 0.450 0.553 0.649
C 0.914 -1.108 2.085
N -0.993 0.884 -2.157
N 1.000 0.193 1.797
SMILES: O/N=C\c1cncnn1